Geometry (calculated, gas phase, Å, at the energy minimum)

**O=S(=O)(N[C@H]1[C@H](/C=C\c2ncco2)O[C@@H]1B(O)O)c1ncncn1, C11H12BN5O6S**

36
O=S(=O)(N[C@H]1[C@H](/C=C\c2ncco2)O[C@@H]1B(O)O)c1ncncn1 C11H12BN5O6S
O -0.3285 2.6398 -2.1775
S 0.5153 2.0352 -1.2065
O 1.9239 2.2721 -1.1813
N 0.2843 0.4496 -1.2524
C 1.0485 -0.4027 -0.3625
C 0.8124 -1.9029 -0.6051
C 0.1165 -2.7081 0.4338
C -1.2088 -2.8495 0.5726
C -2.2075 -2.2152 -0.2627
N -2.0943 -1.2308 -1.1074
C -3.3722 -1.0495 -1.6154
C -4.2010 -1.9422 -1.0354
O -3.4697 -2.6943 -0.1640
O 2.2328 -2.1484 -0.6245
C 2.5093 -0.7095 -0.7384
B 3.6671 -0.2434 0.2447
O 4.3139 -1.1807 0.9818
O 4.0013 1.0557 0.4036
C -0.1124 2.5898 0.3903
N 0.3114 3.7768 0.7999
C -0.2220 4.1610 1.9584
N -1.0958 3.4617 2.6832
C -1.4308 2.2881 2.1581
N -0.9724 1.7898 1.0065
H -0.6916 0.1530 -1.3299
H 0.9170 -0.1287 0.6872
H 0.3729 -2.0607 -1.5946
H 0.7684 -3.2186 1.1315
H -1.6022 -3.4824 1.3550
H -3.5924 -0.2925 -2.3455
H -5.2471 -2.1656 -1.1127
H 2.6856 -0.4436 -1.7840
H 3.9539 -2.0507 0.7866
H 3.4684 1.6425 -0.1449
H 0.0822 5.1245 2.3434
H -2.1365 1.6805 2.7082

Rotational constants (GHz): 0.253, 0.202, 0.143

**O=S(=O)(N[C@H]1[C@H]([C@H](O)c2cn[nH]c2O)NC[C@H]1F)C1CCOCC1, C13H21FN4O5S**

45
O=S(=O)(N[C@H]1[C@H]([C@H](O)c2cn[nH]c2O)NC[C@H]1F)C1CCOCC1 C13H21FN4O5S
O -2.0012 2.0741 -0.2191
S -0.8540 1.3518 -0.6787
O -1.0021 0.0690 -1.3004
N 0.1364 1.2000 0.6317
C 0.7435 -0.0588 1.0605
C -0.1808 -1.3123 1.0986
C -0.2491 -1.8909 2.5080
O 1.1059 -2.1264 2.9287
C -1.1054 -3.0978 2.6622
C -2.0606 -3.3379 3.6800
N -2.5962 -4.5448 3.6103
N -1.9848 -5.1037 2.5334
C -1.0967 -4.2858 1.9420
O -0.4178 -4.6918 0.8751
N 0.3762 -2.2584 0.1095
C 1.8215 -1.9796 0.0597
C 1.9625 -0.4776 0.2145
F 1.9064 0.1199 -1.0411
C 0.0282 2.4055 -1.8069
C 0.3752 3.7505 -1.1819
C 1.0181 4.6326 -2.2423
O 0.1732 4.8044 -3.3621
C -0.1010 3.5676 -3.9912
C -0.8252 2.6096 -3.0575
H -0.2624 1.7316 1.3909
H 1.1044 0.1374 2.0687
H -1.1947 -1.0577 0.8039
H -0.6794 -1.1035 3.1406
H 1.0676 -2.7480 3.6588
H -2.3736 -2.6612 4.4592
H -2.2274 -6.0308 2.2385
H -0.0273 -3.8596 0.4777
H -0.0230 -1.9861 -0.7842
H 2.3057 -2.4825 0.8922
H 2.2531 -2.3206 -0.8779
H 2.9041 -0.1691 0.6630
H 0.9350 1.8543 -2.0553
H 1.0623 3.6192 -0.3454
H -0.5343 4.2288 -0.8164
H 1.9720 4.1941 -2.5644
H 1.2131 5.6276 -1.8491
H -0.7139 3.7948 -4.8599
H 0.8377 3.1151 -4.3375
H -1.0029 1.6587 -3.5596
H -1.7882 3.0380 -2.7770

Rotational constants (GHz): 0.585, 0.104, 0.101

**O=S(=O)(N[C@H]1[C@H]([C@H](O)c2cn[nH]c2O)NC[C@@H]1F)C1CCOCC1, C13H21FN4O5S**

45
O=S(=O)(N[C@H]1[C@H]([C@H](O)c2cn[nH]c2O)NC[C@@H]1F)C1CCOCC1 C13H21FN4O5S
O -3.6490 -0.8096 1.2583
S -2.4056 -0.2869 0.7837
O -1.9259 0.9875 1.2321
N -1.2313 -1.3960 1.1119
C -0.0751 -1.0568 1.9414
C 0.9325 -0.1371 1.2445
C 1.9562 -0.9042 0.4156
O 2.7720 -1.6871 1.2917
C 2.8157 0.0126 -0.3977
C 2.5121 1.1767 -1.1436
N 3.5748 1.6790 -1.7573
N 4.5813 0.8381 -1.4114
C 4.1682 -0.1586 -0.6099
O 5.0261 -1.0874 -0.1695
N 1.6054 0.4963 2.3772
C 0.5448 0.8214 3.3384
C -0.3352 -0.4133 3.3175
F 0.0759 -1.3092 4.3025
C -2.4948 -0.2719 -0.9943
C -3.6519 0.6271 -1.4263
C -3.6951 0.6773 -2.9462
O -2.4723 1.1339 -3.4899
C -1.4084 0.2661 -3.1575
C -1.2009 0.1866 -1.6512
H -1.6682 -2.2687 1.3746
H 0.4228 -2.0053 2.1449
H 0.4032 0.5792 0.6117
H 1.4281 -1.6175 -0.2232
H 2.8107 -1.1571 2.1069
H 1.5603 1.6692 -1.2604
H 5.5151 1.0070 -1.7354
H 4.5118 -1.6219 0.4589
H 2.1211 1.3162 2.0847
H 0.9495 1.0003 4.3314
H -0.0520 1.6805 3.0212
H -1.3835 -0.1953 3.5009
H -2.7102 -1.3104 -1.2627
H -4.5957 0.2513 -1.0330
H -3.4920 1.6340 -1.0374
H -3.9275 -0.3183 -3.3469
H -4.4604 1.3709 -3.2853
H -0.5211 0.6616 -3.6459
H -1.6082 -0.7358 -3.5602
H -0.9388 1.1772 -1.2759
H -0.3845 -0.5016 -1.4291

Rotational constants (GHz): 0.273, 0.174, 0.118

**O=S(=O)(N[C@H]1[C@H]([C@@H](O)c2cn[nH]c2O)NC[C@@H]1F)C1CCOCC1, C13H21FN4O5S**

45
O=S(=O)(N[C@H]1[C@H]([C@@H](O)c2cn[nH]c2O)NC[C@@H]1F)C1CCOCC1 C13H21FN4O5S
O -1.0889 1.2248 -0.1852
S -0.0316 1.1333 0.7803
O -0.3058 0.6499 2.1007
N 1.1661 0.2236 0.1055
C 0.8275 -0.7173 -0.9641
C -0.2316 -1.7866 -0.6294
C 0.3487 -2.9821 0.1111
O 1.0895 -2.5025 1.2377
C -0.6719 -3.9880 0.5339
C -0.4888 -4.9920 1.5191
N -1.5713 -5.7256 1.7105
N -2.4671 -5.2142 0.8309
C -1.9822 -4.1807 0.1171
O -2.7705 -3.5902 -0.7815
N -0.8303 -2.1380 -1.9257
C -0.9358 -0.8363 -2.6101
C 0.3510 -0.0941 -2.2847
F 1.3005 -0.3864 -3.2688
C 0.7383 2.7273 0.9428
C -0.2047 3.6687 1.6884
C 0.4390 5.0450 1.7666
O 0.7516 5.5514 0.4839
C 1.6808 4.7214 -0.1833
C 1.1242 3.3221 -0.4045
H 1.6373 -0.2814 0.8494
H 1.7651 -1.2255 -1.1960
H -1.0205 -1.3389 -0.0184
H 1.1109 -3.4414 -0.5287
H 0.4540 -2.3353 1.9421
H 0.3985 -5.1838 2.0991
H -3.3954 -5.5894 0.7740
H -2.1906 -3.0280 -1.3595
H -0.1765 -2.7235 -2.4395
H -1.7804 -0.2960 -2.1867
H -1.0762 -0.9597 -3.6801
H 0.2430 0.9847 -2.2491
H 1.6313 2.5395 1.5464
H -0.4120 3.2905 2.6888
H -1.1479 3.7421 1.1448
H -0.2398 5.7613 2.2226
H 1.3514 4.9962 2.3758
H 1.8975 5.2038 -1.1332
H 2.6110 4.6671 0.3975
H 0.2370 3.3863 -1.0362
H 1.8656 2.6979 -0.9042

Rotational constants (GHz): 0.461, 0.117, 0.105